Bond dissociation enthalpy by substituent, computed (gas phase, 298.15 K, from a machine-learned potential, ±0.02 eV):

{"substituent": "acetyl", "molecule": "CC(=O)C(C)CBr", "product": "[CH2]C(CBr)C(C)=O + [H]", "bond_dissociation_enthalpy_ev": 4.402}
{"substituent": "methoxycarbonyl", "molecule": "COC(=O)C(C)CBr", "product": "[CH2]C(CBr)C(=O)OC + [H]", "bond_dissociation_enthalpy_ev": 4.434}
{"substituent": "aminomethyl", "molecule": "CC(CN)CBr", "product": "[CH2]C(CN)CBr + [H]", "bond_dissociation_enthalpy_ev": 4.436}
{"substituent": "hydroxy", "molecule": "CC(O)CBr", "product": "[CH2]C(O)CBr + [H]", "bond_dissociation_enthalpy_ev": 4.454}
{"substituent": "cyano", "molecule": "CC(C#N)CBr", "product": "[CH2]C(C#N)CBr + [H]", "bond_dissociation_enthalpy_ev": 4.486}

{"substituent": "mercapto", "molecule": "O=S(=O)(O)Oc1cccc(CS)c1", "product": "O=S(=O)(O)Oc1c[c]ccc1 + [CH2]S", "bond_dissociation_enthalpy_ev": 4.207}
{"substituent": "cyclopropyl", "molecule": "O=S(=O)(O)Oc1cccc(CC2CC2)c1", "product": "O=S(=O)(O)Oc1c[c]ccc1 + [CH2]C1CC1", "bond_dissociation_enthalpy_ev": 4.384}
{"substituent": "H", "molecule": "Cc1cccc(OS(=O)(=O)O)c1", "product": "[CH3] + O=S(=O)(O)Oc1c[c]ccc1", "bond_dissociation_enthalpy_ev": 4.515}
{"substituent": "tert-butyl", "molecule": "CC(C)(C)Cc1cccc(OS(=O)(=O)O)c1", "product": "[CH2]C(C)(C)C + O=S(=O)(O)Oc1c[c]ccc1", "bond_dissociation_enthalpy_ev": 4.554}
{"substituent": "methylsulfonyl", "molecule": "CS(=O)(=O)Cc1cccc(OS(=O)(=O)O)c1", "product": "[CH2]S(C)(=O)=O + O=S(=O)(O)Oc1c[c]ccc1", "bond_dissociation_enthalpy_ev": 4.793}